Calculated electron affinities of radicals (isolated molecules, 298.15 K, ±1.7 kJ/mol)

| radical | anion | electron affinity (kJ/mol) |
| --- | --- | --- |
| CS(=O)[CH]S | CS(=O)[CH-]S | 174 |
| C[S] | C[S-] | 177 |
| C[Si](C)(C)C[S] | C[Si](C)(C)C[S-] | 193 |
| CC(C)(C)C[S] | CC(C)(C)C[S-] | 198 |
| CN(C)C[S] | CN(C)C[S-] | 201 |
| [CH2]S(=O)CS | [CH2-]S(=O)CS | 202 |
| C=C(C)C[S] | C=C(C)C[S-] | 205 |
| CP(C)C[S] | CP(C)C[S-] | 218 |
| CSC[S] | CSC[S-] | 223 |
| FCC[S] | FCC[S-] | 226 |
| FC(F)(F)OC[S] | FC(F)(F)OC[S-] | 262 |
| CS(=O)C[S] | CS(=O)C[S-] | 274 |